# Computed bond strengths of O=C(CCCl)OO (isolated molecules, 298.15 K, some bonds left out, ±0.4 kcal/mol)

bond: radicals formed, bond dissociation enthalpy (kcal/mol)
C-C: [CH2]C(=O)OO + [CH2]Cl, 84.0
C-Cl: [CH2]CC(=O)OO + [Cl], 83.9
C-O: O=[C]CCCl + [O]O, 82.3
O-O: [O]C(=O)CCCl + [OH], 46.6
C-H: O=C([CH]CCl)OO + [H], 95.4
C-H: O=C(C[CH]Cl)OO + [H], 98.4
O-H: [O]OC(=O)CCCl + [H], 96.9